Conformers of O=C[C@@H](S[C@@H]1CCCNC1)c1cccnn1 (calculated, isolated molecules, atoms numbered as in the SMILES, hydrogens last, ±0.004 eV):

conformer: shape, ΔE (eV)
1: O1-C2-C3-S4 100°; C2-C3-S4-C5 -71°; C3-S4-C5-C6 -78°; C2-C3-C11-C12 -68°; S4 on C5 equatorial, 0.000
2: O1-C2-C3-S4 102°; C2-C3-S4-C5 -65°; C3-S4-C5-C6 -132°; C2-C3-C11-C12 -163°; S4 on C5 equatorial, 0.003
3: O1-C2-C3-S4 120°; C2-C3-S4-C5 90°; C3-S4-C5-C6 -69°; C2-C3-C11-C12 158°; S4 on C5 equatorial, 0.032
4: O1-C2-C3-S4 118°; C2-C3-S4-C5 -176°; C3-S4-C5-C6 -97°; C2-C3-C11-C12 -51°; S4 on C5 equatorial, 0.096
5: O1-C2-C3-S4 119°; C2-C3-S4-C5 -177°; C3-S4-C5-C6 48°; C2-C3-C11-C12 118°; S4 on C5 equatorial, 0.144